Geometry and vibrations of CN(C)c1cc(C#N)[nH]n1, C6H8N4 (computed, isolated molecules, Å, at the energy minimum)

18
CN(C)c1cc(C#N)[nH]n1 C6H8N4
C -2.1665 0.2668 0.9760
N 4.5058 -1.4609 -0.7769
N -1.0632 0.7685 0.1771
H -2.3101 1.8209 -1.0981
N 1.5656 -1.2679 1.0833
C 0.1080 0.0437 0.2671
H -2.5309 -0.7022 0.6161
H 1.9535 -1.9371 1.7216
C -1.4304 1.1852 -1.1614
C 3.4406 -1.1443 -0.4493
H 1.3576 0.6580 -1.5086
H -1.6558 0.3374 -1.8199
C 1.2211 0.0912 -0.6073
H -2.9776 0.9898 0.9342
C 2.1353 -0.7688 -0.0357
N 0.3219 -0.7982 1.2821
H -1.8464 0.1485 2.0062
H -0.6286 1.7695 -1.6063

Harmonic vibrations (cm^-1): 56, 109, 125, 185, 196, 212, 267, 361, 372, 426, 466, 510, 543, 580, 670, 682, 710, 790, 945, 1011, 1044, 1084, 1130, 1159, 1178, 1193, 1261, 1299, 1317, 1423, 1449, 1466, 1484, 1495, 1506, 1507, 1516, 1564, 1612, 2286, 2985, 2995, 3098, 3105, 3139, 3158, 3289, 3686
Zero-point energy: 89.6 kcal/mol
Entropy at 298.15 K (vibrations below 60 cm^-1 counted as 60): 403.5 J/(mol K)
Rotational constants (GHz): 3.928, 0.753, 0.641